Conformers (computed, gas phase, atoms numbered as in the SMILES, hydrogens last, from a machine-learned potential, ±0.1 kcal/mol)

C#C/C=C\C=C/c1ccc(C#N)cc1

conformer	shape	relative energy (kcal/mol)
1	C3-C4-C5-C6 -176°; C5-C6-C7-C8 41°	0.00
2	C3-C4-C5-C6 -48°; C5-C6-C7-C8 -37°	3.83

C#C/C=C\C=C\c1ccc(C#N)cc1

conformer	shape	relative energy (kcal/mol)
1	C3-C4-C5-C6 180°; C5-C6-C7-C8 179°	0.00
2	C3-C4-C5-C6 -7°; C5-C6-C7-C8 175°	3.72
3	C3-C4-C5-C6 18°; C5-C6-C7-C8 -163°	3.73

C#C/C=C/C=C\c1ccc(C(F)(F)F)cc1

conformer	shape	relative energy (kcal/mol)
1	C3-C4-C5-C6 -175°; C5-C6-C7-C8 -141°; C9-C10-C11-F12 47°	0.00
2	C3-C4-C5-C6 -38°; C5-C6-C7-C8 -45°; C9-C10-C11-F12 27°	4.05

C#C/C=C\C=C/c1ccc(C(F)(F)F)cc1

conformer	shape	relative energy (kcal/mol)
1	C3-C4-C5-C6 176°; C5-C6-C7-C8 -41°; C9-C10-C11-F12 -44°	0.00
2	C3-C4-C5-C6 -48°; C5-C6-C7-C8 -37°; C9-C10-C11-F12 -142°	3.97
3	C3-C4-C5-C6 48°; C5-C6-C7-C8 -144°; C9-C10-C11-F12 -114°	4.00

C#C/C=C/C=C/c1ccc(Cl)cc1

conformer	shape	relative energy (kcal/mol)
1	C3-C4-C5-C6 -180°; C5-C6-C7-C8 -177°	0.00
2	C3-C4-C5-C6 -28°; C5-C6-C7-C8 168°	3.37

C#C/C=C/C=C\c1ccc(Cl)cc1

conformer	shape	relative energy (kcal/mol)
1	C3-C4-C5-C6 174°; C5-C6-C7-C8 -39°	0.00
2	C3-C4-C5-C6 38°; C5-C6-C7-C8 -140°	4.11